Isomers, calculated (gas phase, 298.15 K, machine-learned potential, ±0.01 eV)

**C8H12ClNO2S**

isomer: relative enthalpy (eV)
- CO[C@H]1[C@@H](C(C)=O)NC[C@H]2S[C@]21Cl: 0.000
- CO[C@H]1[C@H](C(C)=O)NC[C@@H]2S[C@]12Cl: 0.076
- CO[C@H]1[C@H](C(C)=O)NC[C@H]2S[C@@]21Cl: 1.158
- CO[C@H]1[C@H](C(C)=O)NC[C@@H]2S[C@@]12Cl: 1.325

**C11H18S**

- C1CS[C@H]2CC[C@@H]3CCC[C@@]32C1: 0.000
- C1CS[C@H]2CC[C@H]3CCC[C@]32C1: 0.125
- C1CS[C@H]2CC[C@H]3CCC[C@@]32C1: 0.417
- C1CS[C@H]2CC[C@@H]3CCC[C@]32C1: 1.304

**C3H10Si**

- CC[SiH2]C: 0.000
- CCC[SiH3]: 0.408

**C11H13ClS**

- C=C[C@H](Cl)C[C@H](C=C)c1cccs1: 0.000
- C=C[C@H](Cl)C[C@@H](C=C)c1cccs1: 0.014